## Electron affinities of radicals, computed (isolated molecules, 298.15 K, ±0.5 kcal/mol)

radical	anion	electron affinity (kcal/mol)
CC[N]c1cccc(C2CC2)c1	CC[N-]c1cccc(C2CC2)c1	38.4
CC[N]c1cccc(C=O)c1	CC[N-]c1cccc(C=O)c1	48.1
CC[N]c1cccc(CC)c1	CC[N-]c1cccc(CC)c1	38.0
CC[N]c1cccc(Cl)c1	CC[N-]c1cccc(Cl)c1	45.7